Reaction enthalpies from bond strengths, computed (gas phase, 298.15 K, bond dissociation enthalpies in kcal/mol, ±0.5 kcal/mol):

O=[N+]([O-])Cc1ccncc1 + CCl (chloromethane) -> C (methane) + O=[N+]([O-])Cc1ccncc1Cl: ΔH -3.3 kcal/mol
  broken: H-C in O=[N+]([O-])Cc1ccncc1 113.9, C-Cl in CCl (chloromethane) 83.6
  formed: H-C in C (methane) 104.7, C-Cl in O=[N+]([O-])Cc1ccncc1Cl 96.1